## Electron affinities of radicals, calculated (gas phase, 298.15 K, ±1.9 kJ/mol)

radical: anion | electron affinity (kJ/mol)
[O]C1=CC2CCC1C2: [O-]C1=CC2CCC1C2 | 158